Computed isomers of C14H27NOSSi (isolated molecules, 298.15 K, ±0.3 kcal/mol)

isomer	ΔH relative to the lowest isomer listed (kcal/mol)
CC(=O)N[C@H]1C[C@H]([Si](C)(C)C)CC[C@H]2CSC[C@H]21	1.6
CC(=O)N[C@H]1C[C@H]([Si](C)(C)C)CC[C@@H]2CSC[C@H]21	0.0
CC(=O)N[C@H]1C[C@H]([Si](C)(C)C)CC[C@H]2CSC[C@@H]21	0.2
CC(=O)N[C@H]1C[C@H]([Si](C)(C)C)CC[C@@H]2CSC[C@@H]21	1.3